# Heats of reaction, computed (isolated molecules, 298.15 K, ±0.7 kcal/mol)

| reaction | reaction enthalpy (kcal/mol) |
| --- | --- |
| NCc1cnccc1C1CC1 + methane, C -> methylamine, CN + Cc1cnccc1C1CC1 | 3.1 |
| NCc1cnccc1C=O + methane, C -> methylamine, CN + Cc1cnccc1C=O | 3.6 |